Heats of reaction, computed (isolated molecules, 298.15 K, ±0.03 eV):

reaction: type | heat of reaction (eV) | ΔG (eV)
NC(B(O)O)C(=O)O + methylamine, CN ⇌ CNC(=O)C(N)B(O)O + water, O: condensation of the acid with methylamine | -0.397 | -0.378
NC(B(O)O)C(=O)O + methanol, CO ⇌ COC(=O)C(N)B(O)O + water, O: esterification with methanol | -0.075 | -0.048